# Effects of one substituent (calculated, gas phase, 298.15 K, ±0.02 eV)

## Bond dissociation enthalpy

substituent: molecule | product | bond dissociation enthalpy (eV)
- vinyl: C=CCC(O)CF | [CH2]C=C + O[CH]CF | 3.139
- ethynyl: C#CCC(O)CF | C#C[CH2] + O[CH]CF | 3.300
- methylthio: CSCC(O)CF | [CH2]SC + O[CH]CF | 3.456
- amino: NCC(O)CF | [CH2]N + O[CH]CF | 3.511
- chloro: OC(CF)CCl | O[CH]CF + [CH2]Cl | 3.697
- tert-butyl: CC(C)(C)CC(O)CF | [CH2]C(C)(C)C + O[CH]CF | 3.720
- ethyl: CCCC(O)CF | [CH2]CC + O[CH]CF | 3.769
- H: CC(O)CF | [CH3] + O[CH]CF | 3.804

- benzyl: C#Cc1cccc(C(=O)CCc2ccccc2)c1 | C#Cc1c[c]cc(C(=O)CCc2ccccc2)c1 + [H] | 4.894
- methylthio: C#Cc1cccc(C(=O)CSC)c1 | C#Cc1c[c]cc(C(=O)CSC)c1 + [H] | 4.898
- methoxy: C#Cc1cccc(C(=O)COC)c1 | C#Cc1c[c]cc(C(=O)COC)c1 + [H] | 4.898
- mercapto: C#Cc1cccc(C(=O)CS)c1 | C#Cc1c[c]cc(C(=O)CS)c1 + [H] | 4.901
- ethynyl: C#CCC(=O)c1cccc(C#C)c1 | C#CCC(=O)c1c[c]cc(C#C)c1 + [H] | 4.903
- acetyl: C#Cc1cccc(C(=O)CC(C)=O)c1 | C#Cc1c[c]cc(C(=O)CC(C)=O)c1 + [H] | 4.905
- formyl: C#Cc1cccc(C(=O)CC=O)c1 | C#Cc1c[c]cc(C(=O)CC=O)c1 + [H] | 4.905
- cyano: C#Cc1cccc(C(=O)CC#N)c1 | C#Cc1c[c]cc(C(=O)CC#N)c1 + [H] | 4.912

## Proton affinity

substituent: molecule | product | proton affinity (eV)
- methylsulfonyl: CS(=O)(=O)CSCC(F)(F)F | CS(=O)(=O)C[SH+]CC(F)(F)F | 7.903
- acetoxy: CC(=O)OCSCC(F)(F)F | CC(=O)OC[SH+]CC(F)(F)F | 8.086
- formyl: O=CCSCC(F)(F)F | O=CC[SH+]CC(F)(F)F | 8.111
- vinyl: C=CCSCC(F)(F)F | C=CC[SH+]CC(F)(F)F | 8.246
- acetyl: CC(=O)CSCC(F)(F)F | CC(=O)C[SH+]CC(F)(F)F | 8.352
- isopropyl: CC(C)CSCC(F)(F)F | CC(C)C[SH+]CC(F)(F)F | 8.405
- methoxymethyl: COCCSCC(F)(F)F | COCC[SH+]CC(F)(F)F | 8.465
- benzyl: FC(F)(F)CSCCc1ccccc1 | FC(F)(F)C[SH+]CCc1ccccc1 | 8.535